**Calculated acidities (gas phase, 298.15 K, from a machine-learned potential, ±2 kJ/mol)**

**NC(=O)c1cccc(OCC(F)(F)F)c1**

ion formed: atom, deprotonation enthalpy (kJ/mol)
[NH-]C(=O)c1cccc(OCC(F)(F)F)c1: N, 1458

**CCCCCCC(C)=O**

CCCCC[CH-]C(C)=O: C, 1529
[CH2-]C(=O)CCCCCC: C, 1531